**Computed proton affinities (isolated molecules, 298.15 K, ±2 kJ/mol)**

NC(=O)CC(=O)CBr

ion formed,atom,proton affinity (kJ/mol)
NC(=[OH+])CC(=O)CBr,O,885

N#CCOC(=O)NCCc1ccccc1

ion formed,atom,proton affinity (kJ/mol)
N#CCOC(=[OH+])NCCc1ccccc1,O,869
N#CC[OH+]C(=O)NCCc1ccccc1,O,763

C=CC1COC(CC)C1

ion formed,atom,proton affinity (kJ/mol)
C=CC1C[OH+]C(CC)C1,O,847

CC(=O)Oc1nccs1

ion formed,atom,proton affinity (kJ/mol)
CC(=O)Oc1[nH+]ccs1,N,924

C#CCNC(=O)CS(C)(=O)=O

ion formed,atom,proton affinity (kJ/mol)
C#CCNC(=[OH+])CS(C)(=O)=O,O,871

O=C(Nc1nc(NS(=O)(=O)c2csnn2)n[nH]1)c1cnn[nH]1

ion formed,atom,proton affinity (kJ/mol)
O=C(Nc1nc(NS(=O)(=O)c2csnn2)n[nH]1)c1c[nH+]n[nH]1,N,927
O=C(Nc1nc(NS(=O)(=O)c2csnn2)[nH+][nH]1)c1cnn[nH]1,N,911
O=C(Nc1nc(NS(=O)(=O)c2csn[nH+]2)n[nH]1)c1cnn[nH]1,N,894
O=C(Nc1[nH]nc(NS(=O)(=O)c2csnn2)[nH+]1)c1cnn[nH]1,N,879
O=C(Nc1nc(NS(=O)(=O)c2cs[nH+]n2)n[nH]1)c1cnn[nH]1,N,832
O=S(=O)(Nc1n[nH]c(NC(=[OH+])c2cnn[nH]2)n1)c1csnn1,O,828

COC(Cc1cccs1)=NCCc1ccccc1

ion formed,atom,proton affinity (kJ/mol)
COC(Cc1cccs1)=[NH+]CCc1ccccc1,N,995
C[OH+]C(Cc1cccs1)=NCCc1ccccc1,O,829

ON1C=CNC=C1

ion formed,atom,proton affinity (kJ/mol)
O[NH+]1C=CNC=C1,N,927
ON1C=C[NH2+]C=C1,N,880

Cc1cccc(C(=O)Cc2ccccc2)c1

ion formed,atom,proton affinity (kJ/mol)
Cc1cccc(C(=[OH+])Cc2ccccc2)c1,O,898

COC(=O)C1CCN(OC(C)=O)C1

ion formed,atom,proton affinity (kJ/mol)
COC(=O)C1CC[NH+](OC(C)=O)C1,N,953
COC(=O)C1CCN(OC(C)=[OH+])C1,O,894

O=S(=O)(Nc1coc(Br)n1)c1cnccn1

ion formed,atom,proton affinity (kJ/mol)
O=S(=O)(Nc1coc(Br)n1)c1cncc[nH+]1,N,893
O=S(=O)(Nc1coc(Br)[nH+]1)c1cnccn1,N,881
O=S(=O)(Nc1coc(Br)n1)c1c[nH+]ccn1,N,865